Bond lengths and angles of CC(C)[C@H]1C[C@H]1CF, calculated (gas phase, atoms numbered as in the SMILES, hydrogens last):

bond: length (Å)
- C1-C2: 1.524
- C2-C3: 1.525
- C2-C4: 1.510
- C4-C5: 1.500
- C5-C6: 1.510
- C6-C7: 1.490
- C7-F8: 1.394
- C6-C4: 1.505

angle: value (degrees)
- C1-C2-C3: 111.0
- C1-C2-C4: 110.8
- C3-C2-C4: 109.8
- C2-C4-C5: 120.9
- C2-C4-C6: 123.3
- C5-C4-C6: 60.3
- C4-C5-C6: 60.0
- C5-C6-C7: 118.1
- C5-C6-C4: 59.7
- C7-C6-C4: 122.0
- C6-C7-F8: 110.7